Computed bond strengths (isolated molecules, 298.15 K, ±2 kJ/mol)

**Cc1cncc(C(C)(C)C)c1**

bond,radicals formed,bond dissociation enthalpy (kJ/mol)
C-C,[CH3] + CC(C)(C)c1c[c]cnc1,432.8
C-C,Cc1c[c]cnc1 + C[C](C)C,412.6
C-C,C[C](C)c1cncc(C)c1 + [CH3],317.9
C-H,[CH2]c1cncc(C(C)(C)C)c1 + [H],375.2
C-H,Cc1[c]ncc(C(C)(C)C)c1 + [H],446.4
C-H,Cc1cn[c]c(C(C)(C)C)c1 + [H],443.2
C-H,[CH2]C(C)(C)c1cncc(C)c1 + [H],427.1
C-H,Cc1[c]c(C(C)(C)C)cnc1 + [H],462.2

**CS(=O)(=O)c1cccc(S(=O)(=O)NCCl)c1**

bond,radicals formed,bond dissociation enthalpy (kJ/mol)
C-S,[CH3] + O=[S](=O)c1cccc(S(=O)(=O)NCCl)c1,304.2
C-S,C[S](=O)=O + O=S(=O)(NCCl)c1c[c]ccc1,345.1
C-S,CS(=O)(=O)c1c[c]ccc1 + O=[S](=O)NCCl,356.6
N-S,CS(=O)(=O)c1cccc([S](=O)=O)c1 + [NH]CCl,314.1
C-N,CS(=O)(=O)c1cccc(S([NH])(=O)=O)c1 + [CH2]Cl,374.6
C-Cl,[CH2]NS(=O)(=O)c1cccc(S(C)(=O)=O)c1 + [Cl],336.6
C-H,[CH2]S(=O)(=O)c1cccc(S(=O)(=O)NCCl)c1 + [H],437.6
C-H,CS(=O)(=O)c1[c]ccc(S(=O)(=O)NCCl)c1 + [H],481.7
C-H,CS(=O)(=O)c1c[c]cc(S(=O)(=O)NCCl)c1 + [H],476.1
C-H,CS(=O)(=O)c1cc[c]c(S(=O)(=O)NCCl)c1 + [H],480.4
N-H,CS(=O)(=O)c1cccc(S(=O)(=O)[N]CCl)c1 + [H],443.8
C-H,CS(=O)(=O)c1cccc(S(=O)(=O)N[CH]Cl)c1 + [H],403.1
C-H,CS(=O)(=O)c1[c]c(S(=O)(=O)NCCl)ccc1 + [H],484.1

**C#CNC(N)=S**

bond,radicals formed,bond dissociation enthalpy (kJ/mol)
C-N,[C]#C + [NH]C(N)=S,471.4
C-N,C#C[NH] + N[C]=S,316.6
C-N,C#CN[C]=S + [NH2],414.0
C-H,[C]#CNC(N)=S + [H],501.1
N-H,C#C[N]C(N)=S + [H],382.2
N-H,C#CNC([NH])=S + [H],415.7